# Electron affinities of radicals, computed (isolated molecules, 298.15 K, machine-learned potential, ±0.6 kcal/mol)

{"radical": "[CH2]C(=O)Nc1ccncc1CN", "anion": "[CH2-]C(=O)Nc1ccncc1CN", "electron_affinity_kcal_per_mol": 47.0}
{"radical": "CC(=O)O[CH]C(=O)c1cccc(S(C)(=O)=O)c1", "anion": "CC(=O)O[CH-]C(=O)c1cccc(S(C)(=O)=O)c1", "electron_affinity_kcal_per_mol": 57.8}
{"radical": "[CH2]S(=O)(=O)c1cccc(C(=O)COC(C)=O)c1", "anion": "[CH2-]S(=O)(=O)c1cccc(C(=O)COC(C)=O)c1", "electron_affinity_kcal_per_mol": 62.8}
{"radical": "[CH2]C(=O)OCC(=O)c1cccc(S(C)(=O)=O)c1", "anion": "[CH2-]C(=O)OCC(=O)c1cccc(S(C)(=O)=O)c1", "electron_affinity_kcal_per_mol": 63.0}
{"radical": "CC(=O)[N]c1ccncc1CN", "anion": "CC(=O)[N-]c1ccncc1CN", "electron_affinity_kcal_per_mol": 75.9}